Reaction thermochemistry, computed (isolated molecules, 298.15 K, ±5 kJ/mol)

reaction	ΔH (kJ/mol)
CCC(C)(C)c1nccn1C(O)C(OC)c1cc(C)c(F)nn1 + chlorine, ClCl ⇌ COC(c1cc(C)c(F)nn1)C(O)n1ccnc1C(C)(C)C(C)Cl + hydrogen chloride, Cl	-124.0
CCC(C)(C)c1nccn1C(O)C(OC)c1cc(C)c(F)nn1 ⇌ CCC(C)(C)c1nccn1C=C(OC)c1cc(C)c(F)nn1 + water, O	38.1